Enthalpies of isomers (computed, gas phase, 298.15 K, machine-learned potential, ±0.7 kcal/mol)

**C17H24OS**

isomer,enthalpy above the lowest of these (kcal/mol)
C[C@]1(/C=C/Cc2cccc(CO)c2)CCCCCS1,0.0
C=C[C@H]1CCCCC[C@@H]1S[C@H](CO)c1ccccc1,0.7

**C11H13NO2S**

isomer,enthalpy above the lowest of these (kcal/mol)
CS/C(O)=C/C(=O)Cc1ccc(N)cc1,0.0
CSCC(=O)C(=O)Cc1ccc(N)cc1,5.1
Cc1ccc(CC(=O)/N=C\[S@](C)=O)cc1,29.3
CS/C=N/OC(=O)CCc1ccccc1,34.1
CSCC(=O)O/N=C/Cc1ccccc1,36.9